Calculated reaction thermochemistry (isolated molecules, 298.15 K, machine-learned potential, ±3 kJ/mol):

reaction	type	reaction enthalpy (kJ/mol)	Gibbs energy of reaction (kJ/mol)
CP(C)C(O)(C#N)Cc1ccc(C(F)(F)F)cc1 + chlorine, ClCl -> CP(C)C(O)(C#N)Cc1ccc(C(F)(F)F)c(Cl)c1 + hydrogen chloride, Cl	chlorination of the aromatic ring	-108	-105
CP(C)C(O)(C#N)Cc1ccc(C(F)(F)F)cc1 + chlorine, ClCl -> CP(CCl)C(O)(C#N)Cc1ccc(C(F)(F)F)cc1 + hydrogen chloride, Cl	chlorination of a saturated carbon	-104	-100
CP(C)C(O)(C#N)Cc1ccc(C(F)(F)F)cc1 + nitric acid, O[N+](=O)[O-] -> CP(C)C(O)(C#N)Cc1ccc(C(F)(F)F)c([N+](=O)[O-])c1 + water, O	nitration of the aromatic ring with nitric acid	-86	-79
CP(C)C(O)(C#N)Cc1ccc(C(F)(F)F)cc1 + methane, C -> hydrogen cyanide, C#N + CP(C)C(C)(O)Cc1ccc(C(F)(F)F)cc1	exchange of groups with methane	29	31
CP(C)C(O)(C#N)Cc1ccc(C(F)(F)F)cc1 + chlorine, ClCl -> CP(C)C(O)(C#N)C(Cl)c1ccc(C(F)(F)F)cc1 + hydrogen chloride, Cl	chlorination of a saturated carbon	-105	-100
CP(C)C(O)(C#N)Cc1ccc(C(F)(F)F)cc1 + methane, C -> CCc1ccc(C(F)(F)F)cc1 + CP(C)C(O)C#N	exchange of groups with methane	34	18
CP(C)C(O)(C#N)Cc1ccc(C(F)(F)F)cc1 + nitric acid, O[N+](=O)[O-] -> CP(C)C(O)(C#N)Cc1ccc(C(F)(F)F)cc1[N+](=O)[O-] + water, O	nitration of the aromatic ring with nitric acid	-109	-98
CP(C)C(O)(C#N)Cc1ccc(C(F)(F)F)cc1 -> CP(C)C(C#N)=Cc1ccc(C(F)(F)F)cc1 + water, O	loss of water	13	-35
CC(=[N+]=[N-])Oc1ccccc1 + chlorine, ClCl -> CC(=[N+]=[N-])Oc1ccc(Cl)cc1 + hydrogen chloride, Cl	chlorination of the aromatic ring	-120	-118
CC(=[N+]=[N-])Oc1ccccc1 + nitric acid, O[N+](=O)[O-] -> CC(=[N+]=[N-])Oc1cccc([N+](=O)[O-])c1 + water, O	nitration of the aromatic ring with nitric acid	-126	-120
CC(=[N+]=[N-])Oc1ccccc1 + chlorine, ClCl -> CC(=[N+]=[N-])Oc1ccccc1Cl + hydrogen chloride, Cl	chlorination of the aromatic ring	-108	-105
CC(=[N+]=[N-])Oc1ccccc1 + nitric acid, O[N+](=O)[O-] -> CC(=[N+]=[N-])Oc1ccccc1[N+](=O)[O-] + water, O	nitration of the aromatic ring with nitric acid	-100	-95
CC(=[N+]=[N-])Oc1ccccc1 + chlorine, ClCl -> [N-]=[N+]=C(CCl)Oc1ccccc1 + hydrogen chloride, Cl	chlorination of a saturated carbon	-113	-110
CC(=[N+]=[N-])Oc1ccccc1 + methane, C -> ethane, CC + [N-]=[N+]=COc1ccccc1	exchange of groups with methane	28	25
CC(=[N+]=[N-])Oc1ccccc1 + water, O -> CC(O)Oc1ccccc1 + nitrogen, N#N	exchange of diazo nitrogen for water	-305	-298
COc1ccc([SiH2]C)cc1 + chlorine, ClCl -> COc1ccc([SiH2]CCl)cc1 + hydrogen chloride, Cl	chlorination of a saturated carbon	-104	-100
COc1ccc([SiH2]C)cc1 + chlorine, ClCl -> C[SiH2]c1ccc(OCCl)cc1 + hydrogen chloride, Cl	chlorination of a saturated carbon	-126	-122
COc1ccc([SiH2]C)cc1 + nitric acid, O[N+](=O)[O-] -> COc1ccc([SiH2]C)c([N+](=O)[O-])c1 + water, O	nitration of the aromatic ring with nitric acid	-137	-128
COc1ccc([SiH2]C)cc1 + nitric acid, O[N+](=O)[O-] -> COc1ccc([SiH2]C)cc1[N+](=O)[O-] + water, O	nitration of the aromatic ring with nitric acid	-104	-99
COc1ccc([SiH2]C)cc1 + chlorine, ClCl -> COc1ccc([SiH2]C)cc1Cl + hydrogen chloride, Cl	chlorination of the aromatic ring	-116	-114
COc1ccc([SiH2]C)cc1 + chlorine, ClCl -> COc1ccc([SiH2]C)c(Cl)c1 + hydrogen chloride, Cl	chlorination of the aromatic ring	-129	-126